Electron affinities of radicals, calculated (gas phase, 298.15 K, ±0.5 kcal/mol)

radical: anion, electron affinity (kcal/mol)
[NH]CCSCBr: [NH-]CCSCBr, 32.1
Cc1nc(C[O])c[nH]1: Cc1nc(C[O-])c[nH]1, 41.7
CC1=NC(CO)=C[N]1: Cc1nc(CO)c[n-]1, 59.9
O=C[CH]C(=O)C=CBr: O=C[CH-]C(=O)C=CBr, 75.9